Reaction thermochemistry, computed (isolated molecules, 298.15 K, from a machine-learned potential, ±0.8 kcal/mol)

reaction: type, heat of reaction (kcal/mol)
C#CC1CCN(Cc2ccc(Cl)cc2)CC1 + hydrogen chloride (Cl) -> C#CC1CCN(Cc2ccccc2)CC1 + chlorine (ClCl): reverse of the chlorination of the aromatic ring, 29.6
C#CC1CCN(C)CC1 + toluene (Cc1ccccc1) -> C#CC1CCN(Cc2ccccc2)CC1 + methane (C): reverse of the exchange of groups with methane, -4.3
acetylene (C#C) + CC1CCN(Cc2ccccc2)CC1 -> C#CC1CCN(Cc2ccccc2)CC1 + methane (C): reverse of the exchange of groups with methane, -6.5
C#CC1CCN(Cc2ccccc2)C(Cl)C1 + hydrogen chloride (Cl) -> C#CC1CCN(Cc2ccccc2)CC1 + chlorine (ClCl): reverse of the chlorination of a saturated carbon, 30.5
C#CC1CCN(Cc2ccccc2[N+](=O)[O-])CC1 + water (O) -> C#CC1CCN(Cc2ccccc2)CC1 + nitric acid (O[N+](=O)[O-]): reverse of the nitration of the aromatic ring with nitric acid, 29.0
C#CC1CCN(Cc2ccccc2)CC1Cl + hydrogen chloride (Cl) -> C#CC1CCN(Cc2ccccc2)CC1 + chlorine (ClCl): reverse of the chlorination of a saturated carbon, 29.8
C#CC1CCN(Cc2ccc([N+](=O)[O-])cc2)CC1 + water (O) -> C#CC1CCN(Cc2ccccc2)CC1 + nitric acid (O[N+](=O)[O-]): reverse of the nitration of the aromatic ring with nitric acid, 27.8
C=CC1CCN(Cc2ccccc2)CC1 -> C#CC1CCN(Cc2ccccc2)CC1 + hydrogen ([H][H]): reverse of the hydrogenation of the C#C bond to C=C, 40.2
[SiH3]OCc1ccc(Cl)c(Cl)c1 + hydrogen chloride (Cl) -> [SiH3]OCc1ccc(Cl)cc1 + chlorine (ClCl): reverse of the chlorination of the aromatic ring, 27.2
[SiH3]OCc1ccc(Cl)cc1Cl + hydrogen chloride (Cl) -> [SiH3]OCc1ccc(Cl)cc1 + chlorine (ClCl): reverse of the chlorination of the aromatic ring, 29.6
O=[N+]([O-])c1cc(CO[SiH3])ccc1Cl + water (O) -> [SiH3]OCc1ccc(Cl)cc1 + nitric acid (O[N+](=O)[O-]): reverse of the nitration of the aromatic ring with nitric acid, 23.4
[SiH3]OC(Cl)c1ccc(Cl)cc1 + hydrogen chloride (Cl) -> [SiH3]OCc1ccc(Cl)cc1 + chlorine (ClCl): reverse of the chlorination of a saturated carbon, 32.5
O=[N+]([O-])c1cc(Cl)ccc1CO[SiH3] + water (O) -> [SiH3]OCc1ccc(Cl)cc1 + nitric acid (O[N+](=O)[O-]): reverse of the nitration of the aromatic ring with nitric acid, 27.9
CO[SiH3] + Cc1ccc(Cl)cc1 -> [SiH3]OCc1ccc(Cl)cc1 + methane (C): reverse of the exchange of groups with methane, -4.2